Distorted molecules: computed positions (Å), relaxed positions (Å), forces (eV/Å, ±0.009) and work on the way back, half of force times distance (eV); atoms in the order of the SMILES, hydrogens last

NC(=O)[C@@H]1O[C@H]1S:

12
positions, relaxed positions, forces, work
N 0.39 0.37 -1.87 0.41 0.35 -1.90 1.64 2.01 -0.71 0.01
C -0.56 -0.35 -1.25 -0.55 -0.37 -1.28 0.38 -1.26 -1.70 0.04
O -1.20 -1.27 -1.76 -1.18 -1.28 -1.78 0.31 0.63 0.01 0.00
C -0.72 -0.04 0.12 -0.76 0.00 0.16 -1.92 0.12 3.55 0.11
O -0.07 1.08 0.67 -0.09 1.17 0.64 -0.01 2.22 -0.27 0.10
C 0.32 -0.13 1.19 0.34 -0.11 1.12 0.48 -1.02 -1.28 0.04
S -0.09 -0.53 2.85 -0.05 -0.56 2.79 -1.35 -0.90 -0.51 0.00
H 0.86 1.24 -1.48 0.74 1.20 -1.47 -1.30 -1.90 -0.33 0.11
H 0.55 0.22 -2.86 0.54 0.20 -2.89 -0.18 -0.16 0.23 0.00
H -1.74 -0.14 0.51 -1.78 -0.13 0.52 0.27 -0.15 -0.39 -0.01
H 1.28 -0.40 0.78 1.31 -0.41 0.76 0.26 -0.35 0.56 0.00
H 0.96 0.04 3.29 1.07 -0.05 3.33 1.41 0.76 0.85 0.06

Sum of the work: 0.47 eV. Energy above the relaxed shape: 0.44 eV

FC(F)(F)O/C=N\COC(F)(F)F:

16
positions, relaxed positions, forces, work
F 1.15 -3.38 -0.16 1.18 -3.33 -0.14 0.93 0.25 0.51 0.03
C -0.02 -3.05 0.36 -0.03 -3.03 0.33 -0.61 0.00 -0.87 0.02
F -0.14 -3.52 1.59 -0.13 -3.49 1.56 0.15 0.63 -0.80 0.02
F -0.89 -3.64 -0.45 -0.92 -3.65 -0.44 -0.84 -0.42 0.21 0.02
O -0.24 -1.70 0.34 -0.23 -1.69 0.36 0.41 -0.11 1.55 0.02
C -0.16 -1.02 -0.85 -0.17 -1.04 -0.86 -0.12 -0.76 -1.14 0.01
N -0.34 0.21 -0.95 -0.31 0.20 -0.95 0.56 -0.42 -0.29 0.01
C -0.51 0.92 0.25 -0.54 0.95 0.26 -1.80 1.60 0.92 0.06
O -0.68 2.34 -0.02 -0.67 2.33 -0.05 0.03 -0.49 -0.53 0.01
C 0.44 3.08 -0.03 0.46 3.04 -0.02 0.32 -1.88 0.29 0.04
F 0.96 3.09 1.19 1.00 3.09 1.20 0.49 0.39 0.93 0.01
F 0.19 4.28 -0.41 0.19 4.28 -0.40 -0.42 1.27 -0.44 0.00
F 1.42 2.56 -0.80 1.41 2.55 -0.83 -0.24 0.00 -0.25 0.00
H 0.00 -1.65 -1.72 0.00 -1.67 -1.72 0.00 0.14 0.05 0.00
H 0.30 0.81 0.96 0.26 0.80 0.98 0.09 -0.21 0.11 0.00
H -1.50 0.68 0.72 -1.49 0.67 0.71 1.08 0.02 -0.24 0.01

Sum of the work: 0.25 eV. Energy above the relaxed shape: 0.25 eV

N#CCCC(=O)/C=C(/O)c1cccs1:

23
positions, relaxed positions, forces, work
N -4.45 0.20 -3.87 -4.41 0.20 -3.93 3.26 -1.40 2.65 -0.01
C -3.56 -0.18 -3.16 -3.56 -0.15 -3.23 -5.68 2.13 -4.65 0.19
C -2.51 -0.59 -2.37 -2.48 -0.56 -2.33 2.41 0.02 2.31 0.08
C -1.82 0.63 -1.79 -1.76 0.65 -1.74 2.61 0.17 1.26 0.11
C -0.62 0.30 -0.80 -0.62 0.23 -0.83 -0.98 -6.93 -1.45 0.26
O -0.37 -0.96 -0.63 -0.39 -0.95 -0.65 -0.83 3.65 -0.40 0.03
C 0.12 1.30 -0.20 0.11 1.34 -0.24 -0.97 4.54 -1.61 0.13
C 0.98 1.33 0.81 0.98 1.32 0.80 1.32 0.28 1.17 -0.01
O 1.43 2.57 1.22 1.39 2.53 1.25 -2.09 -0.50 -1.66 0.03
C 1.51 0.17 1.56 1.49 0.17 1.54 -0.50 0.77 -2.39 0.03
C 1.86 -1.03 1.02 1.87 -1.07 1.11 1.81 -1.49 6.58 0.33
C 2.44 -1.93 2.12 2.40 -1.88 2.15 -2.05 5.42 0.27 0.18
C 2.43 -1.22 3.36 2.41 -1.24 3.36 -0.29 -1.10 -4.15 0.01
S 1.85 0.35 3.18 1.78 0.35 3.24 0.02 0.23 1.95 0.06
H -1.78 -1.16 -2.92 -1.77 -1.18 -2.89 0.01 -0.48 -0.06 0.00
H -2.88 -1.15 -1.51 -2.89 -1.18 -1.54 0.14 -0.36 -0.27 0.01
H -2.45 1.20 -1.17 -2.46 1.27 -1.17 -1.36 0.81 0.57 0.04
H -1.40 1.34 -2.50 -1.36 1.29 -2.53 -0.18 -0.15 -0.44 0.01
H -0.17 2.33 -0.70 -0.12 2.33 -0.62 0.94 -1.73 1.38 0.08
H 2.15 2.50 1.80 2.14 2.42 1.84 1.56 -0.39 1.26 0.03
H 1.89 -1.33 0.07 1.77 -1.39 0.08 -0.37 -0.89 -3.94 0.03
H 2.72 -2.91 2.02 2.75 -2.89 2.01 0.67 -2.08 -0.33 -0.01
H 2.69 -1.64 4.26 2.73 -1.62 4.31 0.58 -0.52 1.95 0.06

Sum of the work: 1.67 eV. Energy above the relaxed shape: 1.72 eV

CCCC(=S)CCl:

16
positions, relaxed positions, forces, work
C 1.69 0.85 0.00 1.69 0.85 0.00 0.01 0.01 0.03 0.00
C 0.36 0.93 0.73 0.36 0.93 0.73 0.00 0.04 0.00 0.00
C -0.24 -0.45 1.03 -0.24 -0.45 1.03 -0.22 0.21 -0.26 0.00
C -0.53 -1.23 -0.22 -0.53 -1.23 -0.22 -0.68 -0.52 -1.18 0.00
S 0.13 -2.68 -0.53 0.13 -2.68 -0.53 0.18 -0.13 0.11 0.00
C -1.45 -0.67 -1.34 -1.42 -0.59 -1.25 3.15 6.65 6.41 0.60
Cl -2.91 0.10 -0.55 -2.91 0.10 -0.55 0.17 -0.44 -0.51 0.00
H 1.59 0.37 -0.97 1.59 0.37 -0.97 -0.01 -0.01 -0.02 0.00
H 2.11 1.85 -0.16 2.11 1.85 -0.16 0.00 -0.01 0.00 0.00
H 2.41 0.27 0.57 2.41 0.27 0.57 0.00 0.00 -0.01 0.00
H 0.50 1.45 1.68 0.50 1.45 1.68 0.00 0.00 0.00 0.00
H -0.35 1.53 0.16 -0.35 1.53 0.16 0.00 -0.02 0.00 0.00
H -1.18 -0.31 1.57 -1.18 -0.31 1.57 0.01 0.00 0.00 0.00
H 0.44 -1.03 1.65 0.44 -1.03 1.65 0.00 -0.04 -0.06 0.00
H -0.88 0.24 -1.72 -0.88 0.24 -1.72 -0.78 -1.33 -0.07 0.00
H -1.71 -1.31 -2.00 -1.71 -1.31 -2.00 -1.83 -4.40 -4.45 0.00

Sum of the work: 0.60 eV. Energy above the relaxed shape: 0.58 eV